Reaction thermochemistry, computed (gas phase, 298.15 K, ±3 kJ/mol):

reaction: type, ΔH (kJ/mol), Gibbs energy of reaction (kJ/mol)
COC=CC=C=O + C=CC=C -> COC1CC=CCC1C=C=O: Diels-Alder reaction with 1,3-butadiene, -149, -86
CP(C)C=CC=C=O + C=C -> CP(C)C1C=CC(=O)CC1: Diels-Alder reaction with ethylene, -192, -131
CS(=O)(=O)C=CC=C=O + BrBr -> CS(=O)(=O)C(Br)C(Br)C=C=O: addition of bromine to the C=C bond, -77, -29